Reaction enthalpies from bond strengths, calculated (gas phase, 298.15 K, bond dissociation enthalpies in kJ/mol, ±2 kJ/mol)

O=C1CC(C(F)(F)F)CN1C1CC1 + F (hydrogen fluoride) → O=C1CC(C(F)(F)F)CN1F + C1CC1 (cyclopropane)
Broken: N-C in O=C1CC(C(F)(F)F)CN1C1CC1 433.0, F-H in F (hydrogen fluoride) 570.3
Formed: N-F in O=C1CC(C(F)(F)F)CN1F 291.1, C-H in C1CC1 (cyclopropane) 454.7
ΔH = 1003.3 - 745.8 = 257.5 kJ/mol

O=C1CC(C(F)(F)F)CN1[N+](=O)[O-] + S (hydrogen sulfide) → O=C1CC(S)CN1[N+](=O)[O-] + FC(F)F (fluoroform)
Broken: C-C in O=C1CC(C(F)(F)F)CN1[N+](=O)[O-] 405.4, S-H in S (hydrogen sulfide) 380.5
Formed: C-S in O=C1CC(S)CN1[N+](=O)[O-] 301.4, C-H in FC(F)F (fluoroform) 446.1
ΔH = 785.9 - 747.5 = 38.4 kJ/mol